## Bond lengths and angles of Cc1cc(N)c2n[nH]nc2c1OCCP(C)C (calculated, gas phase, atoms numbered as in the SMILES, hydrogens last)

bond,length (Å)
C1-C2,1.503
C2:C3,1.426
C3:C4,1.373
C4-N5,1.392
C4:C6,1.414
C6:N7,1.347
N7:N8,1.317
N8:N9,1.320
N9:C10,1.352
C10:C11,1.420
C11-O12,1.364
O12-C13,1.430
C13-C14,1.512
C14-P15,1.849
P15-C16,1.836
P15-C17,1.839
C11:C2,1.377
C10:C6,1.415

angle,value (degrees)
C1-C2-C3,119.4
C1-C2-C11,119.3
C3-C2-C11,121.3
C2-C3-C4,123.4
C3-C4-N5,124.8
C3-C4-C6,115.2
N5-C4-C6,119.9
C4-C6-N7,128.4
C4-C6-C10,122.6
N7-C6-C10,108.9
C6-N7-N8,102.1
N7-N8-N9,118.6
N8-N9-C10,102.4
N9-C10-C11,131.6